Computed acidities (isolated molecules, 298.15 K, machine-learned potential, ±2 kJ/mol)

**C=COC(=O)C[N+](=O)[O-]**

| ion formed | atom | deprotonation enthalpy (kJ/mol) |
| --- | --- | --- |
| C=COC(=O)[CH-][N+](=O)[O-] | C | 1380.4 |

**C=COC(=O)Cc1ccc(C(F)(F)F)cc1**

| ion formed | atom | deprotonation enthalpy (kJ/mol) |
| --- | --- | --- |
| C=COC(=O)[CH-]c1ccc(C(F)(F)F)cc1 | C | 1404.2 |

**C=COC(=O)Cc1ccc(OC)cc1**

| ion formed | atom | deprotonation enthalpy (kJ/mol) |
| --- | --- | --- |
| C=COC(=O)[CH-]c1ccc(OC)cc1 | C | 1452.6 |

**C=COC(=O)Cc1ccc([N+](=O)[O-])cc1**

| ion formed | atom | deprotonation enthalpy (kJ/mol) |
| --- | --- | --- |
| C=COC(=O)[CH-]c1ccc([N+](=O)[O-])cc1 | C | 1374.2 |